Reaction enthalpies from bond strengths, calculated (gas phase, 298.15 K, bond dissociation enthalpies in kJ/mol, from a machine-learned potential, ±1.9 kJ/mol)

C#CCC(N)CC + F → CCC(N)CF + C#C; broken C-C in C#CCC(N)CC 529.6, F-H in F 570.3; formed C-F in CCC(N)CF 477.1, C-H in C#C 557.2; ΔH 1099.9 - 1034.3 = 65.6 kJ/mol

C#CCC(N)CC#C + [H][H] → C#CCCN + C#CC; broken C-C in C#CCC(N)CC#C 307.1, H-H in [H][H] 435.4; formed C-H in C#CCCN 387.2, C-H in C#CC 382.9; ΔH 742.5 - 770.1 = -27.6 kJ/mol